Computed geometry (gas phase, Å, at the energy minimum):

CS(=O)(=O)[C@@H]1CC[C@@H]2C[C@H]2C1, C8H14O2S

25
C8H14O2S
O 2.23 -2.37 -0.13
S 0.87 -2.14 0.27
H -2.34 2.63 -0.82
O 0.50 -2.33 1.64
H 1.25 0.33 1.59
H 0.05 -2.98 -1.78
C -0.28 2.04 -0.37
H 1.21 2.59 1.11
H 1.86 2.38 -0.51
C -1.12 -0.23 0.00
H 2.40 0.21 0.28
H 0.12 -4.19 -0.47
C -1.17 1.20 0.49
C -1.65 2.54 0.00
C 0.42 -0.49 -0.22
C -0.16 -3.17 -0.73
H -0.30 1.69 -1.40
C 1.37 0.49 0.52
C 1.12 2.00 0.19
H -0.88 1.26 1.53
H 0.64 -0.45 -1.29
H -1.78 3.28 0.79
H -1.20 -3.00 -0.48
H -1.52 -0.93 0.74
H -1.65 -0.37 -0.94

Rotational constants (GHz): 2.097, 0.634, 0.563

CS(=O)(=O)[C@@H]1CC[C@@H]2C[C@]3(CN)C[C@H](/C=N/O)[C@H](F)C[C@H]3CC[C@H]21, C17H29FN2O3S

53
C17H29FN2O3S
H 0.90 0.68 -0.99
C -2.40 -1.80 -2.09
H 0.60 -1.80 1.90
H -4.42 -2.17 -1.28
C -2.04 -0.33 -4.44
H 0.98 0.30 3.87
H 2.10 4.20 1.71
O -4.29 -1.49 -3.87
H -3.16 -3.25 -0.69
C 3.02 1.77 0.48
H -1.22 0.20 -3.97
H -1.43 0.08 1.86
C 2.41 3.35 2.31
H 4.08 1.98 0.63
H -1.35 0.94 0.33
H 2.68 1.28 2.52
C 0.77 1.63 1.54
C 1.34 -0.01 -0.26
H -3.38 -1.64 1.15
C 0.13 -1.73 -1.79
H -1.21 -0.06 -1.67
O -3.61 0.49 -2.53
C 1.28 -1.44 -0.83
C -0.98 0.05 0.86
H 0.20 1.80 2.45
H -2.55 0.32 -5.15
H 0.38 2.31 0.79
H 3.33 -0.32 0.54
H -3.47 -0.29 0.00
C 0.54 0.19 1.06
H 3.30 4.85 4.70
F 2.55 2.72 -0.45
H -2.10 -2.65 -2.70
H 2.22 -1.63 -1.36
N 2.88 3.50 3.48
H 0.02 -2.81 -1.87
C -1.20 -1.11 -1.40
H -1.71 -1.24 -4.92
H 0.56 -1.24 4.09
C -1.51 -1.17 0.11
C 2.81 0.39 -0.10
H -1.08 -2.09 0.53
H 3.30 0.36 -1.07
S -3.26 -0.73 -3.22
C -3.03 -1.28 0.18
N 0.46 -0.46 3.46
H 0.40 -1.38 -2.80
C 2.25 1.96 1.78
C 0.99 -0.81 2.14
H 1.26 -2.15 -0.01
H 2.08 -0.91 2.14
C -3.38 -2.21 -0.97
O 2.94 4.86 3.82

Rotational constants (GHz): 0.439, 0.105, 0.101

CS(=O)(=O)[C@@H]1CC[C@@H]2CC[C@@H](N)C[C@@H]21, C10H19NO2S

33
C10H19NO2S
C 1.77 -1.70 0.83
H 0.73 1.02 1.19
O -2.57 1.37 -0.98
C 0.06 1.19 -0.88
H 0.49 0.61 -2.93
H -1.26 2.65 -3.09
H 1.71 -1.28 -2.18
N 0.11 -0.77 3.12
H 0.04 -2.98 0.57
H 2.33 -1.28 1.67
H 0.30 -1.44 3.85
C -0.87 -0.39 0.92
H 0.87 1.92 -1.00
S -1.41 2.19 -0.78
H 0.27 -1.90 -1.40
H -0.96 -0.13 -2.26
C 0.54 -2.41 1.37
C -1.27 3.25 -2.19
H -0.38 3.86 -2.10
H -0.54 -0.10 3.50
H 0.83 -3.14 2.13
H -1.39 -0.89 0.10
C 1.43 -0.57 -0.13
C 0.35 0.38 0.40
H -1.59 0.30 1.35
H -1.38 -2.00 2.22
H -2.16 3.88 -2.17
O -1.31 3.01 0.40
C 0.90 -1.01 -1.50
C 0.06 0.18 -2.03
C -0.48 -1.44 1.96
H 2.33 0.02 -0.30
H 2.43 -2.42 0.34

Rotational constants (GHz): 1.150, 0.441, 0.370

CS(=O)(=O)[C@@H]1CC[C@@H]2CC[C@H](N)C[C@H]21, C10H19NO2S

33
C10H19NO2S
H -1.00 -4.10 -0.85
H -1.35 -1.51 -0.55
H 1.23 2.47 -0.05
H -1.12 1.76 2.91
H -0.05 3.31 -0.93
H -1.35 1.19 -1.01
H -0.26 3.66 1.54
H 1.50 0.76 -1.96
C -0.01 0.03 0.17
C -0.60 2.73 1.08
C 0.42 0.66 -2.08
S 0.64 -2.60 -0.07
C -0.79 0.23 1.45
C -0.43 1.58 2.08
C -0.27 1.16 -0.82
H 0.84 -1.44 -2.53
C 0.05 -3.96 -1.05
H 0.62 -4.82 -0.72
O 0.26 -2.85 1.29
N 0.97 1.54 2.52
H 1.11 0.76 3.16
H -1.86 0.21 1.24
H 0.24 -3.76 -2.10
H 1.06 0.05 0.40
C 0.16 2.49 -0.23
H -1.66 2.85 0.87
O 2.02 -2.39 -0.40
H 1.20 2.38 3.03
H -0.84 -0.99 -2.76
H 0.13 1.19 -2.98
C 0.03 -0.83 -2.13
C -0.31 -1.22 -0.67
H -0.59 -0.58 2.16

Rotational constants (GHz): 1.091, 0.444, 0.363